Calculated positions (Å), relaxed molecules. Atoms in the order of the SMILES, hydrogens last

C=C[C@@H]1C=CCC[C@@H]1F:

Bonds of each atom but hydrogen, with their lengths:
C1: C2 1.332, H10 1.080, H11 1.081
C2: C1 1.332, C3 1.508, H12 1.082
C3: C2 1.508, C4 1.504, C8 1.527, H13 1.095
C4: C3 1.504, C5 1.334, H14 1.083
C5: C4 1.334, C6 1.502, H15 1.084
C6: C5 1.502, C7 1.527, H16 1.091, H17 1.094
C7: C6 1.527, C8 1.509, H18 1.091, H19 1.089
C8: C3 1.527, C7 1.509, F9 1.394, H20 1.093
F9: C8 1.394

Positions:
C1 0.348 -0.292 2.473
C2 1.035 -0.769 1.436
C3 1.165 -0.093 0.094
C4 0.623 1.310 0.075
C5 -0.524 1.650 -0.515
C6 -1.418 0.673 -1.223
C7 -1.021 -0.772 -0.931
C8 0.481 -0.898 -1.008
F9 0.849 -2.238 -0.902
H10 -0.183 0.647 2.418
H11 0.303 -0.839 3.404
H12 1.547 -1.718 1.527
H13 2.233 -0.057 -0.145
H14 1.211 2.068 0.578
H15 -0.836 2.688 -0.500
H16 -2.455 0.844 -0.930
H17 -1.373 0.865 -2.299
H18 -1.342 -1.058 0.072
H19 -1.483 -1.456 -1.642
H20 0.838 -0.554 -1.982

O=[N+]([O-])c1cnco1:

Bonds of each atom but hydrogen, with their lengths:
O1: N2 1.219
N2: O1 1.219, O3 1.223, C4 1.429
O3: N2 1.223
C4: N2 1.429, C5 1.352, O8 1.349
C5: C4 1.352, N6 1.383, H9 1.073
N6: C5 1.383, C7 1.292
C7: N6 1.292, O8 1.352, H10 1.075
O8: C4 1.349, C7 1.352

Positions:
O1 -0.234 -2.394 0.968
N2 -0.537 -1.711 0.005
O3 -1.181 -2.071 -0.971
C4 -0.110 -0.347 -0.008
C5 -0.292 0.645 -0.909
N6 0.331 1.777 -0.415
C7 0.831 1.400 0.715
O8 0.606 0.107 1.041
H9 -0.814 0.615 -1.846
H10 1.399 1.980 1.419